Computed conformers of OC[C@@H](COc1ccccc1)Oc1ccccc1 (gas phase, atoms numbered as in the SMILES, hydrogens last, from a machine-learned potential, ±0.4 kJ/mol)

conformer,shape,energy above the lowest (kJ/mol)
1,H19-O1-C2-C3 -57°; O1-C2-C3-C4 -60°; C2-C3-C4-O5 -67°; C3-C4-O5-C6 179°; C4-O5-C6-C7 -1°,0.00
2,H19-O1-C2-C3 -57°; O1-C2-C3-C4 -60°; C2-C3-C4-O5 -174°; C3-C4-O5-C6 -173°; C4-O5-C6-C7 174°,1.58
3,H19-O1-C2-C3 -51°; O1-C2-C3-C4 75°; C2-C3-C4-O5 -63°; C3-C4-O5-C6 -180°; C4-O5-C6-C7 179°,2.22
4,H19-O1-C2-C3 58°; O1-C2-C3-C4 173°; C2-C3-C4-O5 45°; C3-C4-O5-C6 92°; C4-O5-C6-C7 -179°,2.46